Isomers (calculated, isolated molecules, 298.15 K)

**C13H19F2NO4 (±1.3 kJ/mol)**

isomer: relative enthalpy (kJ/mol)
CC(=O)N[C@](CO)(C(C)=O)[C@]12CC[C@@]1(C(F)F)CCO2: 0
CC(=O)N[C@](CO)(C(C)=O)[C@@]12CC[C@]1(C(F)F)CCO2: 2
CC(=O)N[C@](CO)(C(C)=O)[C@]12CC[C@]1(C(F)F)CCO2: 195

**C13H20N4O (±1.2 kJ/mol)**

c1nncc(CN[C@H]2CCO[C@H]3CCC[C@H]3C2)n1: 0
c1nncc(CN[C@H]2CCO[C@@H]3CCC[C@@H]3C2)n1: 1
c1nncc(CN[C@H]2CCO[C@H]3CCC[C@@H]3C2)n1: 5
c1nncc(CN[C@H]2CCO[C@@H]3CCC[C@H]3C2)n1: 8

**C6H11NO2 (±0.8 kJ/mol)**

CO[C@H]1C[N@]1CC(C)=O: 0
CO[C@H]1C[N@@]1CC(C)=O: 7

**C11H18N4O6S (±4 kJ/mol)**

CS(=O)(=O)c1c(NN)cc(CN)nc1OCOCCC(=O)O: 0
CS(=O)(=O)[C@]1(OC/C=N/O)CCC[C@H](NCc2cnno2)O1: 318

**C8H12O2 (±0.8 kJ/mol)**

OCCC1=C[C@H]([C@@H]2CO2)C1: 0
OCCC1=C[C@H]([C@H]2CO2)C1: 7

**C14H23N7O (±1.3 kJ/mol)**

NC(=O)N1C[C@H](CCn2ccnc2)C[C@@H]2N[C@H]3NCNC[C@]321: 0
NC(=O)N1C[C@H](CCn2ccnc2)C[C@H]2N[C@@H]3NCNC[C@@]321: 11
NC(=O)N1C[C@H](CCn2ccnc2)C[C@H]2N[C@H]3NCNC[C@]321: 49
NC(=O)N1C[C@H](CCn2ccnc2)C[C@H]2N[C@@H]3NCNC[C@]321: 228

**C10H13N3 (±1 kJ/mol)**

CN(C)/C=C/C=N/c1ccncc1: 0
CN(C)/C=C/C=N\c1ccncc1: 5
CN(C)/C=C\C=N\c1ccncc1: 23
CN(C)/C=C\C=N/c1ccncc1: 29

**C8H13NO2 (±0.9 kJ/mol)**

CCCC(=O)/C=C\CC(N)=O: 0
CCCC(=O)/C=C/CC(N)=O: 8